## Vibrations, calculated (isolated molecules, harmonic)

### O=C(N/C=N/O)c1nc(/C=N\O)c2ccnnc2n1, C9H7N7O3

Frequencies (harmonic, cm-1): 33, 59, 60, 66, 96, 127, 140, 142, 184, 194, 257, 275, 295, 343, 369, 375, 390, 405, 470, 492, 521, 525, 548, 625, 635, 647, 674, 721, 723, 809, 834, 843, 853, 862, 869, 882, 921, 966, 975, 994, 1020, 1026, 1072, 1076, 1120, 1181, 1212, 1247, 1271, 1276, 1334, 1368, 1386, 1404, 1428, 1443, 1504, 1527, 1551, 1573, 1602, 1626, 1630, 1720, 1772, 3198, 3206, 3218, 3227, 3271, 3583, 3850
Zero-point energy: 4.843 eV
Entropy at 298.15 K (vibrations below 60 cm^-1 counted as 60): 537.5 J/(mol K)
Rotational constants (GHz): 0.542, 0.225, 0.159

### O=C(N/C=N\O)c1nc(/C=N\O)c2ccnnc2n1, C9H7N7O3

Frequencies (harmonic, cm-1): 24, 50, 69, 77, 87, 99, 133, 153, 186, 191, 227, 274, 295, 322, 366, 370, 405, 435, 476, 497, 513, 532, 566, 580, 638, 645, 684, 701, 702, 737, 805, 822, 840, 861, 873, 880, 918, 922, 924, 949, 969, 994, 1046, 1076, 1136, 1166, 1211, 1231, 1271, 1311, 1321, 1338, 1363, 1374, 1388, 1407, 1432, 1505, 1532, 1566, 1617, 1629, 1696, 1725, 1781, 3204, 3211, 3226, 3252, 3591, 3833, 3859
Zero-point energy: 4.841 eV
Entropy at 298.15 K (vibrations below 60 cm^-1 counted as 60): 538.8 J/(mol K)
Rotational constants (GHz): 0.668, 0.222, 0.172

### FC(F)[C@H]1N[C@H]1Br, C3H4BrF2N

Frequencies (harmonic, cm-1): 60, 110, 203, 305, 393, 408, 538, 596, 634, 894, 909, 926, 1022, 1114, 1119, 1152, 1175, 1235, 1249, 1329, 1364, 1380, 1509, 3136, 3163, 3200, 3539
Zero-point energy: 2.025 eV
Entropy at 298.15 K (vibrations below 60 cm^-1 counted as 60): 359.5 J/(mol K)
Rotational constants (GHz): 3.361, 0.966, 0.827